## Computed vibrations of CS[C@@H]1CCC[C@@H]([N+](=O)[O-])[C@@H]1[C@H](O)n1cncn1, C10H16N4O3S (isolated molecules, harmonic)

Harmonic vibrations (cm^-1): 34, 43, 50, 55, 73, 98, 125, 154, 176, 199, 201, 223, 237, 249, 281, 323, 326, 347, 417, 471, 477, 545, 577, 654, 668, 690, 694, 715, 728, 742, 774, 795, 863, 873, 883, 893, 909, 910, 970, 974, 983, 990, 1010, 1029, 1044, 1071, 1084, 1110, 1127, 1162, 1172, 1203, 1223, 1229, 1247, 1266, 1278, 1299, 1312, 1318, 1325, 1343, 1361, 1366, 1372, 1374, 1381, 1390, 1399, 1406, 1414, 1463, 1478, 1484, 1485, 1490, 1498, 1507, 1538, 1612, 3025, 3040, 3045, 3045, 3070, 3086, 3093, 3097, 3101, 3110, 3116, 3138, 3151, 3269, 3290, 3611
Zero-point energy: 7.535 eV
Entropy at 298.15 K (vibrations below 60 cm^-1 counted as 60): 555.9 J/(mol K)
Rotational constants (GHz): 0.546, 0.332, 0.262